Electron affinities of radicals (calculated, gas phase, 298.15 K, ±1.8 kJ/mol)

radical: anion | electron affinity (kJ/mol)
[O]C1CN(C=O)CCO1: O=CN1CCOC([O-])C1 | 280
CC[CH]C(=O)CO: CC[CH-]C(=O)CO | 199
CCCC(=O)[CH]O: CCCC(=O)[CH-]O | 141
CCCC(=O)C[O]: CCCC(=O)C[O-] | 223
COC(=O)OCC[O]: COC(=O)OCC[O-] | 210
CC(=O)C=C([O])CO: CC(=O)C=C([O-])CO | 305
Nc1cscc1C([O])=O: Nc1cscc1C(=O)[O-] | 373
CC1C2C([NH])C12: CC1C2C([NH-])C12 | 98
C=C(C)C(=N)C[O]: C=C(C)C(=N)C[O-] | 237
[CH2]C(=O)C(C)C: [CH2-]C(=O)C(C)C | 180
C[C](C)C(C)=O: CC(=O)[C-](C)C | 131